Calculated dissociation curves (gas phase, molecules kept rigid in the shapes that they have in contact, zero with the same shapes far apart, from a machine-learned potential, ±0.004 eV)

C/C(Br)=C/C=O and Nc1ccccc1 (aniline), C···C:

distance (Å): interaction energy (eV)
- 2.91: -0.187
- 3.11: -0.299
- 3.31: -0.326
- 3.51: -0.310
- 3.71: -0.277
- 4.01: -0.220
- 4.31: -0.169
- 4.81: -0.109
- 5.31: -0.072
- 6.31: -0.035
- 7.31: -0.019
- 9.31: -0.007

c1ccncc1 (pyridine) and Oc1ccccc1 (phenol), N···H:

- 1.44: -0.164
- 1.64: -0.398
- 1.84: -0.450
- 2.04: -0.425
- 2.24: -0.372
- 2.54: -0.286
- 2.84: -0.214
- 3.34: -0.132
- 3.84: -0.084
- 4.84: -0.038
- 5.84: -0.019
- 7.84: -0.008

NC[C@@H](Cl)C=O and C1CCOC1 (tetrahydrofuran), C···O:

- 2.54: -0.162
- 2.74: -0.282
- 2.94: -0.310
- 3.14: -0.293
- 3.34: -0.259
- 3.64: -0.202
- 3.94: -0.152
- 4.44: -0.092
- 4.94: -0.056
- 5.94: -0.022
- 6.94: -0.010
- 8.94: -0.003

[Br-] (bromide) and CN (methylamine), Br···H:

- 2.16: -0.277
- 2.36: -0.375
- 2.56: -0.397
- 2.76: -0.383
- 2.96: -0.354
- 3.26: -0.303
- 3.56: -0.254
- 4.06: -0.190
- 4.56: -0.146
- 5.56: -0.092
- 6.56: -0.064
- 8.56: -0.038

C=C/C=C/S and Fc1ccccc1 (fluorobenzene), S···C:

- 3.41: -0.095
- 3.61: -0.176
- 3.81: -0.194
- 4.01: -0.184
- 4.21: -0.162
- 4.51: -0.126
- 4.81: -0.095
- 5.31: -0.058
- 5.81: -0.035
- 6.81: -0.014
- 7.81: -0.007
- 9.81: -0.002

CS (methanethiol) and CC#N (acetonitrile), S···C:

- 3.22: -0.096
- 3.42: -0.155
- 3.62: -0.169
- 3.82: -0.161
- 4.02: -0.144
- 4.32: -0.115
- 4.62: -0.090
- 5.12: -0.059
- 5.62: -0.040
- 6.62: -0.020
- 7.62: -0.011
- 9.62: -0.005